# Enthalpies of isomers, computed (isolated molecules, 298.15 K, from a machine-learned potential, ±0.2 kcal/mol)

## C8H8N2O2S

| isomer | relative enthalpy (kcal/mol) |
| --- | --- |
| c1ncc2c(n1)[C@@H]1OCO[C@@H]1SC2 | 0.0 |
| c1ncc2c(n1)[C@@H]1OCO[C@H]1SC2 | 9.5 |

## C9H16N2O2

| isomer | relative enthalpy (kcal/mol) |
| --- | --- |
| CC(C)[C@@H]1C(=O)NC(=O)[C@H]1N(C)C | 0.0 |
| CC(C)[C@@H]1C(=O)NC(=O)[C@@H]1N(C)C | 2.5 |